**Conformers of C(=C\c1cccs1)/CC1CC1, calculated (isolated molecules, atoms numbered as in the SMILES, hydrogens last, machine-learned potential, ±0.4 kJ/mol)**

conformer: shape, relative energy (kJ/mol)
- 1: C1-C2-C3-C4 -178°; C2-C1-C8-C9 -119°; C1-C8-C9-C10 -153°, 0.00
- 2: C1-C2-C3-C4 178°; C2-C1-C8-C9 -5°; C1-C8-C9-C10 84°, 0.54
- 3: C1-C2-C3-C4 -180°; C2-C1-C8-C9 -118°; C1-C8-C9-C10 84°, 1.41
- 4: C1-C2-C3-C4 178°; C2-C1-C8-C9 -113°; C1-C8-C9-C10 -33°, 3.36
- 5: C1-C2-C3-C4 1°; C2-C1-C8-C9 -118°; C1-C8-C9-C10 -83°, 4.83